Computed weakest bonds of unstable molecules (gas phase, 298.15 K, ±2 kJ/mol):

molecule                           weakest bond  bond dissociation enthalpy (kJ/mol)
C=CCNC(=O)COO                      O-O           182
CC(C)(C)c1ccc(N[N+](=O)[O-])cc1    N-N           145
COOC1CCCC1C                        O-O           160
CC(CC(=O)O)OO                      O-O           195
O=C1CC(Cc2ccccc2)CCN1[N+](=O)[O-]  N-N           188